## Conformers (computed, gas phase, atoms numbered as in the SMILES, hydrogens last, ±0.1 kcal/mol)

### c1ccc(COc2cccnc2)cc1

conformer: shape | relative energy (kcal/mol)
1: C3-C4-C5-O6 27°; C4-C5-O6-C7 74°; C5-O6-C7-C8 -4° | 0.00
2: C3-C4-C5-O6 151°; C4-C5-O6-C7 -72°; C5-O6-C7-C8 -179° | 0.24
3: C3-C4-C5-O6 89°; C4-C5-O6-C7 180°; C5-O6-C7-C8 -180° | 0.67
4: C3-C4-C5-O6 62°; C4-C5-O6-C7 -178°; C5-O6-C7-C8 180° | 0.69

### N/C=C/C=C=O

1: H7-N1-C2-C3 -145°; C2-C3-C4-C5 179° | 0.00
2: H7-N1-C2-C3 -145°; C2-C3-C4-C5 -8° | 1.69

### C[C@@H](/N=N/[C@@H]1Cc2ncccc2CS1)O[C@@H](N)c1cncc(Br)c1

1: C1-C2-N3-N4 129°; N3-N4-C5-C6 -109°; C1-C2-O15-C16 164°; C2-O15-C16-N17 139°; O15-C16-N17-H38 -58° | 0.00
2: C1-C2-N3-N4 111°; N3-N4-C5-C6 -143°; C1-C2-O15-C16 164°; C2-O15-C16-N17 144°; O15-C16-N17-H38 -63° | 1.09
3: C1-C2-N3-N4 -117°; N3-N4-C5-C6 -139°; C1-C2-O15-C16 162°; C2-O15-C16-N17 80°; O15-C16-N17-H38 53° | 1.09
4: C1-C2-N3-N4 -111°; N3-N4-C5-C6 -134°; C1-C2-O15-C16 179°; C2-O15-C16-N17 174°; O15-C16-N17-H38 179° | 2.86
5: C1-C2-N3-N4 22°; N3-N4-C5-C6 -112°; C1-C2-O15-C16 -62°; C2-O15-C16-N17 121°; O15-C16-N17-H38 -61° | 3.56

### C[C@@H](/N=N/[C@@H]1Cc2ncccc2CS1)O[C@H](N)c1cncc(Br)c1

1: C1-C2-N3-N4 -115°; N3-N4-C5-C6 -138°; C1-C2-O15-C16 175°; C2-O15-C16-N17 82°; O15-C16-N17-H38 53° | 0.00
2: C1-C2-N3-N4 -131°; N3-N4-C5-C6 -134°; C1-C2-O15-C16 166°; C2-O15-C16-N17 -79°; O15-C16-N17-H38 -53° | 0.16
3: C1-C2-N3-N4 -109°; N3-N4-C5-C6 -136°; C1-C2-O15-C16 160°; C2-O15-C16-N17 62°; O15-C16-N17-H38 53° | 0.43
4: C1-C2-N3-N4 119°; N3-N4-C5-C6 -125°; C1-C2-O15-C16 164°; C2-O15-C16-N17 -105°; O15-C16-N17-H38 -157° | 0.96
5: C1-C2-N3-N4 -108°; N3-N4-C5-C6 -107°; C1-C2-O15-C16 176°; C2-O15-C16-N17 -155°; O15-C16-N17-H38 69° | 2.73